Enthalpies of isomers, calculated (gas phase, 298.15 K)

**C9H17NO2 (±0.9 kJ/mol)**

isomer: enthalpy above the lowest of these (kJ/mol)
CC(=O)N[C@H]1CCC[C@H](CO)C1: 4.2
CC(=O)N[C@H]1CCC[C@@H](CO)C1: 0.0

**C8H12O2 (±1.9 kJ/mol)**

C=CO[C@H](C=C)/C=C/OC: 140.3
C=C/C=C/[C@H](OC)OC=C: 109.6
C=CO[C@H](/C=C\O)C1CC1: 109.0
C=COC/C=C/CC(C)=O: 34.9
C=CO[C@H](C)/C=C/C(C)=O: 15.4
C=CC/C=C/[C@H](O)C(C)=O: 0.0

**C7H14O (±0.8 kJ/mol)**

CC(C)/C=C\CCO: 4.4
CC(C)/C=C/CCO: 0.0

**C5H4BrF2NO2 (±0.9 kJ/mol)**

O=C1NC(=O)[C@H](C(F)F)[C@@H]1Br: 12.2
O=C1NC(=O)[C@H](C(F)F)[C@H]1Br: 0.0

**C14H20N2 (±1.1 kJ/mol)**

c1cc2c(cn1)NC[C@H]1CCCCC[C@@H]1C2: 1.1
c1cc2c(cn1)NC[C@H]1CCCCC[C@H]1C2: 0.0

**C14H22N4OS (±1.3 kJ/mol)**

C#C[C@H]1SC[C@]1(C)/N=N/[C@@]12NC[C@@H](C(C)C)[C@H]1NCO2: 73.6
C#C[C@H]1SC[C@]1(C)/N=N/[C@@]12NC[C@H](C(C)C)[C@H]1NCO2: 60.6
C#C[C@H]1SC[C@]1(C)/N=N/[C@@]12NC[C@H](C(C)C)[C@@H]1NCO2: 0.0

**C6H10O2 (±0.8 kJ/mol)**

C[C@H]1CO[C@@H](C=O)C1: 0.8
C[C@H]1CO[C@H](C=O)C1: 0.0

**C12H12O3 (±1 kJ/mol)**

CC(=O)/C=C\[C@H](C=O)Oc1ccccc1: 4.4
CC(=O)/C=C/[C@H](C=O)Oc1ccccc1: 0.0